## Calculated proton affinities (isolated molecules, 298.15 K, machine-learned potential, ±0.5 kcal/mol)

### COc1cscc1C=O

ion formed: atom, proton affinity (kcal/mol)
COc1cscc1C=[OH+]: O, 211.7

### COc1cscc1Cl

C[OH+]c1cscc1Cl: O, 183.7

### COc1cscc1N

COc1cscc1[NH3+]: N, 213.8

### COc1cscc1N(C)C

COc1cscc1[NH+](C)C: N, 228.3

### COc1cscc1NC(C)=O

COc1cscc1NC(C)=[OH+]: O, 217.1

### COc1cscc1OC

COc1cscc1[OH+]C: O, 190.9

### COc1cscc1OC(C)=O

COc1cscc1OC(C)=[OH+]: O, 206.0

### COc1cscc1S

COc1cscc1[SH2+]: S, 193.1
C[OH+]c1cscc1S: O, 188.9

### COc1cscc1SC

COc1cscc1[SH+]C: S, 205.8
C[OH+]c1cscc1SC: O, 193.4

### CS(=O)(=O)c1ccsc1

CS(=O)(=[OH+])c1ccsc1: O, 196.9

### CS(=O)(=O)c1cscc1-c1ccccc1

CS(=O)(=[OH+])c1cscc1-c1ccccc1: O, 200.7

### CS(=O)(=O)c1cscc1Br

CS(=O)(=[OH+])c1cscc1Br: O, 196.2